Calculated bond strengths (gas phase, 298.15 K, machine-learned potential, ±2 kJ/mol)

C#CCC1CCC(Oc2ccccc2)C1=O

bond: radicals formed | bond dissociation enthalpy (kJ/mol)
- C-H: [C]#CCC1CCC(Oc2ccccc2)C1=O + [H] | 557
- C-C: [C]#C + [CH2]C1CCC(Oc2ccccc2)C1=O | 526
- C-H: C#CCC1CCC(Oc2cc[c]cc2)C1=O + [H] | 475
- C-H: C#CCC1CCC(Oc2[c]cccc2)C1=O + [H] | 472
- C-H: C#CCC1CCC(Oc2c[c]ccc2)C1=O + [H] | 471
- C-H: C#CCC1C[CH]C(Oc2ccccc2)C1=O + [H] | 419
- C-H: C#CCC1[CH]CC(Oc2ccccc2)C1=O + [H] | 416
- C-O: C#CCC1CCC([O])C1=O + [c]1ccccc1 | 412
- C-H: C#C[CH]C1CCC(Oc2ccccc2)C1=O + [H] | 377
- C-H: C#CC[C]1CCC(Oc2ccccc2)C1=O + [H] | 368
- C-H: C#CCC1CC[C](Oc2ccccc2)C1=O + [H] | 350
- C-C: C#C[CH2] + O=C1[CH]CCC1Oc1ccccc1 | 293
- C-O: C#CCC1CC[CH]C1=O + [O]c1ccccc1 | 236

C#CCC1CCC(S)C1=O

- C-H: [C]#CCC1CCC(S)C1=O + [H] | 558
- C-C: [C]#C + [CH2]C1CCC(S)C1=O | 526
- C-H: C#CCC1[CH]CC(S)C1=O + [H] | 417
- C-H: C#CCC1C[CH]C(S)C1=O + [H] | 412
- C-H: C#C[CH]C1CCC(S)C1=O + [H] | 375
- C-H: C#CC[C]1CCC(S)C1=O + [H] | 370
- S-H: C#CCC1CCC([S])C1=O + [H] | 369
- C-H: C#CCC1CC[C](S)C1=O + [H] | 332
- C-C: C#C[CH2] + O=C1[CH]CCC1S | 296
- C-S: C#CCC1CC[CH]C1=O + [SH] | 276

C=C(C)C1CCC(C(F)(F)F)C1=O

- C-F: C=C(C)C1CCC([C](F)F)C1=O + [F] | 529
- C-H: [CH]=C(C)C1CCC(C(F)(F)F)C1=O + [H] | 466
- C-C: C=[C]C1CCC(C(F)(F)F)C1=O + [CH3] | 415
- C-H: C=C(C)C1C[CH]C(C(F)(F)F)C1=O + [H] | 414
- C-H: C=C(C)C1[CH]CC(C(F)(F)F)C1=O + [H] | 413
- C-H: C=C(C)C1CC[C](C(F)(F)F)C1=O + [H] | 393
- C-H: [CH2]C(=C)C1CCC(C(F)(F)F)C1=O + [H] | 373
- C-C: C=C(C)C1CC[CH]C1=O + F[C](F)F | 373
- C-C: C=[C]C + O=C1[CH]CCC1C(F)(F)F | 372
- C-H: C=C(C)[C]1CCC(C(F)(F)F)C1=O + [H] | 329

C=C(C)C1CCC(N(C)C)C1=O

- C-H: [CH]=C(C)C1CCC(N(C)C)C1=O + [H] | 468
- C-C: C=[C]C1CCC(N(C)C)C1=O + [CH3] | 414
- C-H: C=C(C)C1C[CH]C(N(C)C)C1=O + [H] | 411
- C-H: C=C(C)C1[CH]CC(N(C)C)C1=O + [H] | 410
- C-H: [CH2]N(C)C1CCC(C(=C)C)C1=O + [H] | 387
- C-C: C=[C]C + CN(C)C1CC[CH]C1=O | 374
- C-H: [CH2]C(=C)C1CCC(N(C)C)C1=O + [H] | 371
- C-H: C=C(C)[C]1CCC(N(C)C)C1=O + [H] | 330
- C-N: C=C(C)C1CCC([N]C)C1=O + [CH3] | 315
- C-H: C=C(C)C1CC[C](N(C)C)C1=O + [H] | 309
- C-N: C=C(C)C1CC[CH]C1=O + C[N]C | 289

C=CC1CCC(CF)C1=O

- C-F: [CH2]C1CCC(C=C)C1=O + [F] | 472
- C-H: [CH]=CC1CCC(CF)C1=O + [H] | 464
- C-H: C=[C]C1CCC(CF)C1=O + [H] | 453
- C-H: C=CC1CCC([CH]F)C1=O + [H] | 418
- C-H: C=CC1[CH]CC(CF)C1=O + [H] | 417
- C-H: C=CC1C[CH]C(CF)C1=O + [H] | 416
- C-C: [CH]=C + O=C1[CH]CCC1CF | 385
- C-H: C=CC1CC[C](CF)C1=O + [H] | 377
- C-C: C=CC1CC[CH]C1=O + [CH2]F | 350
- C-H: C=C[C]1CCC(CF)C1=O + [H] | 326

C=CC1CCC(CN)C1=O

- C-H: [CH]=CC1CCC(CN)C1=O + [H] | 466
- C-H: C=[C]C1CCC(CN)C1=O + [H] | 456
- N-H: C=CC1CCC(C[NH])C1=O + [H] | 421
- C-H: C=CC1C[CH]C(CN)C1=O + [H] | 420
- C-H: C=CC1[CH]CC(CN)C1=O + [H] | 417
- C-C: [CH]=C + NCC1CC[CH]C1=O | 384
- C-H: C=CC1CCC([CH]N)C1=O + [H] | 381
- C-H: C=CC1CC[C](CN)C1=O + [H] | 377
- C-N: [CH2]C1CCC(C=C)C1=O + [NH2] | 363
- C-H: C=C[C]1CCC(CN)C1=O + [H] | 324
- C-C: C=CC1CC[CH]C1=O + [CH2]N | 316